## Calculated vibrations (gas phase, harmonic)

### CCCC[C@@H](Br)CC#N, C7H12BrN

Frequencies (harmonic, cm-1): 53, 60, 83, 116, 120, 154, 226, 242, 260, 318, 369, 399, 454, 506, 668, 743, 808, 876, 911, 933, 947, 1040, 1046, 1085, 1091, 1137, 1147, 1212, 1229, 1271, 1294, 1323, 1339, 1347, 1357, 1396, 1419, 1422, 1475, 1481, 1496, 1505, 1508, 1518, 2296, 3018, 3022, 3030, 3036, 3056, 3065, 3072, 3085, 3106, 3110, 3118, 3128
Zero-point energy: 4.868 eV
Entropy at 298.15 K (vibrations below 60 cm^-1 counted as 60): 447.3 J/(mol K)
Rotational constants (GHz): 0.985, 0.691, 0.420

### CCCC[C@@H](Br)CC(=O)O, C7H13BrO2

Frequencies (harmonic, cm-1): 38, 48, 60, 87, 115, 125, 162, 226, 239, 261, 293, 378, 438, 514, 532, 589, 661, 686, 743, 807, 892, 896, 914, 942, 1046, 1053, 1091, 1091, 1137, 1148, 1159, 1216, 1227, 1267, 1291, 1310, 1333, 1343, 1352, 1393, 1417, 1419, 1427, 1464, 1477, 1495, 1505, 1508, 1518, 1813, 3019, 3024, 3031, 3036, 3055, 3066, 3066, 3086, 3109, 3111, 3117, 3126, 3769
Zero-point energy: 5.316 eV
Entropy at 298.15 K (vibrations below 60 cm^-1 counted as 60): 471.1 J/(mol K)
Rotational constants (GHz): 0.834, 0.552, 0.351